# Calculated bonds broken and formed (isolated molecules, 298.15 K, bond dissociation enthalpies in kJ/mol, from a machine-learned potential, ±2 kJ/mol)

Cc1cn(C(=O)O)nn1 + hydrogen chloride, Cl -> Cc1nnn(C(=O)O)c1Cl + hydrogen, [H][H]; broken C-H in Cc1cn(C(=O)O)nn1 516, Cl-H in hydrogen chloride, Cl 431; formed C-Cl in Cc1nnn(C(=O)O)c1Cl 418, H-H in hydrogen, [H][H] 435; ΔH 947 - 853 = 94 kJ/mol